Calculated bond lengths and angles (gas phase, atoms numbered as in the SMILES, hydrogens last)

O=Cc1cccc(C(=O)C[N+](=O)[O-])c1

bond: length (Å)
- O1=C2: 1.209
- C2-C3: 1.480
- C3:C4: 1.390
- C4:C5: 1.393
- C5:C6: 1.385
- C6:C7: 1.401
- C7-C8: 1.489
- C8=O9: 1.207
- C8-C10: 1.525
- C10-N11: 1.483
- N11=O12: 1.219
- N11-O13: 1.219
- C7:C14: 1.389
- C14:C3: 1.395
- C2-H15: 1.104
- C4-H16: 1.083
- C5-H17: 1.080
- C6-H18: 1.081
- C10-H19: 1.087
- C10-H20: 1.087
- C14-H21: 1.082

angle: value (degrees)
- O1-C2-C3: 123.7
- C2-C3-C4: 120.0
- C2-C3-C14: 119.9
- C4-C3-C14: 120.2
- C3-C4-C5: 120.2
- C4-C5-C6: 119.7
- C5-C6-C7: 120.3
- C6-C7-C8: 117.9
- C6-C7-C14: 119.8
- C8-C7-C14: 122.3
- C7-C8-O9: 122.3
- C7-C8-C10: 116.8
- O9-C8-C10: 120.9
- C8-C10-N11: 108.8

C#CCNC(=O)c1cccc(C#N)c1

bond: length (Å)
- C1#C2: 1.204
- C2-C3: 1.459
- C3-N4: 1.453
- N4-C5: 1.356
- C5=O6: 1.220
- C5-C7: 1.498
- C7:C8: 1.394
- C8:C9: 1.388
- C9:C10: 1.389
- C10:C11: 1.395
- C11-C12: 1.435
- C12#N13: 1.158
- C11:C14: 1.396
- C14:C7: 1.391
- C1-H15: 1.062
- C3-H16: 1.091
- C3-H17: 1.089
- N4-H18: 1.003
- C8-H19: 1.080
- C9-H20: 1.080
- C10-H21: 1.080
- C14-H22: 1.081

angle: value (degrees)
- C1-C2-C3: 178.9
- C2-C3-N4: 110.0
- C3-N4-C5: 119.2
- N4-C5-O6: 121.9
- N4-C5-C7: 116.4
- O6-C5-C7: 121.7
- C5-C7-C8: 117.4
- C5-C7-C14: 122.8
- C8-C7-C14: 119.7
- C7-C8-C9: 120.4
- C8-C9-C10: 120.2
- C9-C10-C11: 119.5
- C10-C11-C12: 120.0
- C10-C11-C14: 120.5